Relaxed molecules, calculated positions (Å). Atoms in the order of the SMILES, hydrogens last

29
C12H15NO
C -0.186 -3.914 1.564
C -1.223 -3.715 0.457
C -0.689 -2.828 -0.624
C -0.800 -1.494 -0.715
C -1.525 -0.633 0.246
O -1.855 -1.000 1.360
C -1.804 0.783 -0.224
C -0.518 1.570 -0.298
C -0.050 2.098 -1.497
C 1.142 2.811 -1.556
C 1.902 3.011 -0.404
N 3.132 3.671 -0.466
C 1.440 2.478 0.802
C 0.250 1.770 0.850
H -0.565 -4.597 2.324
H 0.036 -2.960 2.038
H 0.739 -4.328 1.166
H -1.478 -4.680 0.020
H -2.123 -3.282 0.888
H -0.127 -3.324 -1.410
H -0.356 -0.987 -1.561
H -2.270 0.754 -1.211
H -2.500 1.232 0.482
H -0.625 1.957 -2.403
H 1.486 3.212 -2.501
H 3.418 4.090 0.403
H 3.213 4.322 -1.228
H 2.022 2.619 1.704
H -0.089 1.362 1.794

Bonds of each atom but hydrogen, with their lengths:
C1: C2 1.530, H15 1.090, H16 1.088, H17 1.089
C2: C1 1.530, C3 1.497, H18 1.090, H19 1.088
C3: C2 1.497, C4 1.342, H20 1.086
C4: C3 1.342, C5 1.480, H21 1.082
C5: C4 1.480, O6 1.218, C7 1.518
O6: C5 1.218
C7: C5 1.518, C8 1.510, H22 1.092, H23 1.088
C8: C7 1.510, C9 1.391, C14 1.396
C9: C8 1.391, C10 1.390, H24 1.082
C10: C9 1.390, C11 1.395, H25 1.083
C11: C10 1.395, N12 1.397, C13 1.397
N12: C11 1.397, H26 1.006, H27 1.005
C13: C11 1.397, C14 1.386, H28 1.083
C14: C8 1.396, C13 1.386, H29 1.083

Double bonds: C3=C4, C5=O6
Aromatic bonds: C8:C9, C8:C14, C9:C10, C10:C11, C11:C13, C13:C14

SMILES: CC/C=C\C(=O)Cc1ccc(N)cc1

30
C14H14O2
C -4.571 1.451 0.419
C -3.444 1.541 0.838
C -2.061 1.614 1.332
C -1.257 0.453 0.837
C -0.175 0.612 0.070
C 0.674 -0.447 -0.479
C 0.446 -1.812 -0.242
C 1.276 -2.775 -0.777
C 2.368 -2.406 -1.570
O 3.121 -3.429 -2.049
C 4.224 -3.085 -2.864
C 2.613 -1.061 -1.820
C 1.764 -0.101 -1.271
O -2.022 1.574 2.758
C -2.432 2.692 3.410
C -2.926 3.816 2.891
H -5.565 1.374 0.058
H -1.606 2.548 0.991
H -1.616 -0.523 1.136
H 0.124 1.623 -0.189
H -0.390 -2.124 0.367
H 1.104 -3.826 -0.596
H 4.940 -2.468 -2.320
H 4.692 -4.022 -3.144
H 3.899 -2.558 -3.762
H 3.446 -0.746 -2.429
H 1.961 0.945 -1.469
H -2.298 2.564 4.475
H -3.185 4.614 3.567
H -3.106 3.961 1.838

Bonds of each atom but hydrogen, with their lengths:
C1: C2 1.206, H17 1.060
C2: C1 1.206, C3 1.470
C3: C2 1.470, C4 1.496, O14 1.427, H18 1.093
C4: C3 1.496, C5 1.336, H19 1.082
C5: C4 1.336, C6 1.464, H20 1.086
C6: C5 1.464, C7 1.404, C13 1.391
C7: C6 1.404, C8 1.379, H21 1.080
C8: C7 1.379, C9 1.399, H22 1.080
C9: C8 1.399, O10 1.358, C12 1.390
O10: C9 1.358, C11 1.414
C11: O10 1.414, H23 1.091, H24 1.084, H25 1.091
C12: C9 1.390, C13 1.394, H26 1.079
C13: C6 1.391, C12 1.394, H27 1.083
O14: C3 1.427, C15 1.358
C15: O14 1.358, C16 1.333, H28 1.081
C16: C15 1.333, H29 1.077, H30 1.078

Double bonds: C4=C5, C15=C16
Triple bond: C1#C2
Aromatic bonds: C6:C7, C6:C13, C7:C8, C8:C9, C9:C12, C12:C13

SMILES: C#C[C@H](/C=C/c1ccc(OC)cc1)OC=C